## Bond lengths and angles (computed, gas phase, atoms numbered as in the SMILES, hydrogens last)

### C#C[C@@H]1CCC[C@H](OC(C)=O)N1

bond	length (Å)
C1#C2	1.206
C2-C3	1.478
C3-C4	1.530
C4-C5	1.522
C5-C6	1.524
C6-C7	1.514
C7-O8	1.468
O8-C9	1.339
C9-C10	1.499
C9=O11	1.209
C7-N12	1.425
N12-C3	1.461
C1-H13	1.062
C3-H14	1.091
C4-H15	1.092
C4-H16	1.089
C5-H17	1.091
C5-H18	1.090
C6-H19	1.089
C6-H20	1.091
C7-H21	1.088
C10-H22	1.088
C10-H23	1.088
C10-H24	1.084
N12-H25	1.010

angle	value (degrees)
C1-C2-C3	177.6
C2-C3-C4	111.4
C2-C3-N12	114.5
C4-C3-N12	109.3
C3-C4-C5	110.9
C4-C5-C6	109.8
C5-C6-C7	110.9
C6-C7-O8	104.7
C6-C7-N12	111.6
O8-C7-N12	114.1
C7-O8-C9	115.4
O8-C9-C10	111.2
O8-C9-O11	123.7
C10-C9-O11	125.1

### c1ccc2cc(Cc3ccn[nH]3)ccc2c1

bond	length (Å)
C1:C2	1.412
C2:C3	1.372
C3:C4	1.416
C4:C5	1.419
C5:C6	1.372
C6-C7	1.507
C7-C8	1.499
C8:C9	1.379
C9:C10	1.409
C10:N11	1.328
N11:N12	1.345
C6:C13	1.419
C13:C14	1.368
C14:C15	1.419
C15:C16	1.416
C16:C1	1.371
C15:C4	1.417
N12:C8	1.353
C1-H17	1.081
C2-H18	1.081
C3-H19	1.082
C5-H20	1.084
C7-H21	1.092
C7-H22	1.091
C9-H23	1.075
C10-H24	1.076
N12-H25	1.004
C13-H26	1.082
C14-H27	1.082
C16-H28	1.082

angle	value (degrees)
C2-C1-C16	120.2
C1-C2-C3	120.3
C2-C3-C4	120.6
C3-C4-C5	121.9
C3-C4-C15	119.1
C5-C4-C15	119.0
C4-C5-C6	121.4
C5-C6-C7	121.3
C5-C6-C13	119.2
C7-C6-C13	119.5
C6-C7-C8	112.1
C7-C8-C9	132.3
C7-C8-N12	122.0
C9-C8-N12	105.7